Calculated effects of one substituent (gas phase, 298.15 K, machine-learned potential, ±2 kJ/mol):

Bond dissociation enthalpy

substituent: molecule; product; bond dissociation enthalpy (kJ/mol)
H: CCc1cccc(OC(C)=O)c1; CCc1cc[c]c(OC(C)=O)c1 + [H]; 477.7
dimethylamino: CC(=O)Oc1cccc(CCN(C)C)c1; CC(=O)Oc1[c]ccc(CCN(C)C)c1 + [H]; 477.8
tert-butyl: CC(=O)Oc1cccc(CCC(C)(C)C)c1; CC(=O)Oc1[c]ccc(CCC(C)(C)C)c1 + [H]; 477.8
fluoro: CC(=O)Oc1cccc(CCF)c1; CC(=O)Oc1[c]ccc(CCF)c1 + [H]; 478.0
ethynyl: C#CCCc1cccc(OC(C)=O)c1; C#CCCc1cc[c]c(OC(C)=O)c1 + [H]; 478.0
bromo: CC(=O)Oc1cccc(CCBr)c1; CC(=O)Oc1[c]ccc(CCBr)c1 + [H]; 478.2
chloro: CC(=O)Oc1cccc(CCCl)c1; CC(=O)Oc1[c]ccc(CCCl)c1 + [H]; 478.3
methyl: CCCc1cccc(OC(C)=O)c1; CCCc1cc[c]c(OC(C)=O)c1 + [H]; 478.6
trifluoromethyl: CC(=O)Oc1cccc(CCC(F)(F)F)c1; CC(=O)Oc1[c]ccc(CCC(F)(F)F)c1 + [H]; 478.6
isopropyl: CC(=O)Oc1cccc(CCC(C)C)c1; CC(=O)Oc1[c]ccc(CCC(C)C)c1 + [H]; 478.6
acetyl: CC(=O)CCc1cccc(OC(C)=O)c1; CC(=O)CCc1cc[c]c(OC(C)=O)c1 + [H]; 478.8
amino: CC(=O)Oc1cccc(CCN)c1; CC(=O)Oc1[c]ccc(CCN)c1 + [H]; 479.2
phenyl: CC(=O)Oc1cccc(CCc2ccccc2)c1; CC(=O)Oc1[c]ccc(CCc2ccccc2)c1 + [H]; 480.4
aminomethyl: CC(=O)Oc1cccc(CCCN)c1; CC(=O)Oc1[c]ccc(CCCN)c1 + [H]; 480.4
formyl: CC(=O)Oc1cccc(CCC=O)c1; CC(=O)Oc1[c]ccc(CCC=O)c1 + [H]; 480.6
cyclopropyl: CC(=O)Oc1cccc(CCC2CC2)c1; CC(=O)Oc1[c]ccc(CCC2CC2)c1 + [H]; 480.7
methylthio: CSCCc1cccc(OC(C)=O)c1; CSCCc1cc[c]c(OC(C)=O)c1 + [H]; 480.7
ethyl: CCCCc1cccc(OC(C)=O)c1; CCCCc1cc[c]c(OC(C)=O)c1 + [H]; 480.8
methoxycarbonyl: COC(=O)CCc1cccc(OC(C)=O)c1; COC(=O)CCc1cc[c]c(OC(C)=O)c1 + [H]; 480.9
vinyl: C=CCCc1cccc(OC(C)=O)c1; C=CCCc1cc[c]c(OC(C)=O)c1 + [H]; 480.9
methoxy: COCCc1cccc(OC(C)=O)c1; COCCc1cc[c]c(OC(C)=O)c1 + [H]; 480.9
acetoxy: CC(=O)OCCc1cccc(OC(C)=O)c1; CC(=O)OCCc1cc[c]c(OC(C)=O)c1 + [H]; 480.9
hydroxymethyl: CC(=O)Oc1cccc(CCCO)c1; CC(=O)Oc1[c]ccc(CCCO)c1 + [H]; 481.0
cyano: CC(=O)Oc1cccc(CCC#N)c1; CC(=O)Oc1[c]ccc(CCC#N)c1 + [H]; 481.0
mercapto: CC(=O)Oc1cccc(CCS)c1; CC(=O)Oc1[c]ccc(CCS)c1 + [H]; 481.1
nitro: CC(=O)Oc1cccc(CC[N+](=O)[O-])c1; CC(=O)Oc1[c]ccc(CC[N+](=O)[O-])c1 + [H]; 481.2
carboxy: CC(=O)Oc1cccc(CCC(=O)O)c1; CC(=O)Oc1[c]ccc(CCC(=O)O)c1 + [H]; 481.2
carbamoyl: CC(=O)Oc1cccc(CCC(N)=O)c1; CC(=O)Oc1[c]ccc(CCC(N)=O)c1 + [H]; 481.2
hydroxy: CC(=O)Oc1cccc(CCO)c1; CC(=O)Oc1[c]ccc(CCO)c1 + [H]; 481.2
acetamido: CC(=O)NCCc1cccc(OC(C)=O)c1; CC(=O)NCCc1cc[c]c(OC(C)=O)c1 + [H]; 481.3
methylsulfonyl: CC(=O)Oc1cccc(CCS(C)(=O)=O)c1; CC(=O)Oc1[c]ccc(CCS(C)(=O)=O)c1 + [H]; 481.5

benzyl: ClCCCCCc1ccccc1; [CH2]Cl + [CH2]CCCc1ccccc1; 370.0
trifluoromethyl: FC(F)(F)CCCCCl; [CH2]CCC(F)(F)F + [CH2]Cl; 370.2
methyl: CCCCCCl; [CH2]CCC + [CH2]Cl; 370.6
H: CCCCCl; [CH2]CC + [CH2]Cl; 370.8
ethyl: CCCCCCCl; [CH2]CCCC + [CH2]Cl; 370.8
cyclopropyl: ClCCCCC1CC1; [CH2]Cl + [CH2]CCC1CC1; 370.9
aminomethyl: NCCCCCCl; [CH2]CCCN + [CH2]Cl; 371.0
acetyl: CC(=O)CCCCCl; [CH2]CCC(C)=O + [CH2]Cl; 371.0
mercapto: SCCCCCl; [CH2]CCS + [CH2]Cl; 371.1
isopropyl: CC(C)CCCCCl; [CH2]CCC(C)C + [CH2]Cl; 371.2
vinyl: C=CCCCCCl; [CH2]CCC=C + [CH2]Cl; 371.7
amino: NCCCCCl; [CH2]CCN + [CH2]Cl; 371.7
tert-butyl: CC(C)(C)CCCCCl; [CH2]CCC(C)(C)C + [CH2]Cl; 371.8
hydroxymethyl: OCCCCCCl; [CH2]CCCO + [CH2]Cl; 372.0
phenyl: ClCCCCc1ccccc1; [CH2]Cl + [CH2]CCc1ccccc1; 372.1
formyl: O=CCCCCCl; [CH2]CCC=O + [CH2]Cl; 372.3
acetoxy: CC(=O)OCCCCCl; [CH2]CCOC(C)=O + [CH2]Cl; 372.5
methylthio: CSCCCCCl; [CH2]CCSC + [CH2]Cl; 372.6
fluoro: FCCCCCl; [CH2]CCF + [CH2]Cl; 372.7
carboxy: O=C(O)CCCCCl; [CH2]CCC(=O)O + [CH2]Cl; 372.8
hydroxy: OCCCCCl; [CH2]CCO + [CH2]Cl; 372.9
cyano: N#CCCCCCl; [CH2]CCC#N + [CH2]Cl; 372.9
ethynyl: C#CCCCCCl; C#CCC[CH2] + [CH2]Cl; 373.0
methoxy: COCCCCCl; [CH2]CCOC + [CH2]Cl; 373.5
chloro: ClCCCCCl; [CH2]Cl + [CH2]CCCl; 373.7
bromo: ClCCCCBr; [CH2]Cl + [CH2]CCBr; 373.7
methoxycarbonyl: COC(=O)CCCCCl; [CH2]CCC(=O)OC + [CH2]Cl; 374.1
carbamoyl: NC(=O)CCCCCl; [CH2]CCC(N)=O + [CH2]Cl; 374.2
nitro: O=[N+]([O-])CCCCCl; [CH2]CC[N+](=O)[O-] + [CH2]Cl; 374.2
dimethylamino: CN(C)CCCCCl; [CH2]CCN(C)C + [CH2]Cl; 374.3
methylsulfonyl: CS(=O)(=O)CCCCCl; [CH2]CCS(C)(=O)=O + [CH2]Cl; 375.7
acetamido: CC(=O)NCCCCCl; [CH2]CCNC(C)=O + [CH2]Cl; 376.3

Oxidation of the sulfur atom with hydrogen peroxide with OO

substituent: molecule; product; reaction enthalpy (kJ/mol)
dihydroxyboryl: OCSCB(O)O; O=S(CO)CB(O)O + O; -232.1
mercapto: OCSCS; O=S(CO)CS + O; -223.6
propynyl: CC#CCSCO; CC#CCS(=O)CO + O; -223.4
ethynyl: C#CCSCO; C#CCS(=O)CO + O; -221.1
methyl: CCSCO; CCS(=O)CO + O; -220.8
phenyl: OCSCc1ccccc1; O=S(CO)Cc1ccccc1 + O; -220.3
H: CSCO; CS(=O)CO + O; -220.1
ethyl: CCCSCO; CCCS(=O)CO + O; -220.0
benzyl: OCSCCc1ccccc1; O=S(CO)CCc1ccccc1 + O; -219.8
isopropyl: CC(C)CSCO; CC(C)CS(=O)CO + O; -219.5
cyclopropyl: OCSCC1CC1; O=S(CO)CC1CC1 + O; -217.5
hydroxymethyl: OCCSCO; O=S(CO)CCO + O; -217.3
tert-butyl: CC(C)(C)CSCO; CC(C)(C)CS(=O)CO + O; -216.4
carbamoyl: NC(=O)CSCO; NC(=O)CS(=O)CO + O; -215.0
amino: NCSCO; NCS(=O)CO + O; -214.0
cyano: N#CCSCO; N#CCS(=O)CO + O; -213.7
carboxy: O=C(O)CSCO; O=C(O)CS(=O)CO + O; -213.4
vinyl: C=CCSCO; C=CCS(=O)CO + O; -212.9
bromo: OCSCBr; O=S(CO)CBr + O; -212.3
chloro: OCSCCl; O=S(CO)CCl + O; -211.6
acetyl: CC(=O)CSCO; CC(=O)CS(=O)CO + O; -209.6
methoxycarbonyl: COC(=O)CSCO; COC(=O)CS(=O)CO + O; -209.0
hydroxy: OCSCO; O=S(CO)CO + O; -209.0
formyl: O=CCSCO; O=CCS(=O)CO + O; -208.7
dimethylamino: CN(C)CSCO; CN(C)CS(=O)CO + O; -205.2
trifluoromethyl: OCSCC(F)(F)F; O=S(CO)CC(F)(F)F + O; -204.8
aminomethyl: NCCSCO; NCCS(=O)CO + O; -203.4
methoxy: COCSCO; COCS(=O)CO + O; -202.7
fluoro: OCSCF; O=S(CO)CF + O; -200.5
nitro: O=[N+]([O-])CSCO; O=[N+]([O-])CS(=O)CO + O; -197.6
acetamido: CC(=O)NCSCO; CC(=O)NCS(=O)CO + O; -193.7
methylsulfonyl: CS(=O)(=O)CSCO; CS(=O)(=O)CS(=O)CO + O; -193.4
acetoxy: CC(=O)OCSCO; CC(=O)OCS(=O)CO + O; -193.3